**Isomers of C16H18N6O, calculated (isolated molecules, 298.15 K, from a machine-learned potential, ±0.014 eV)**

| isomer | ΔH relative to the lowest isomer listed (eV) |
| --- | --- |
| CCCn1ncnc1CC(=O)C/N=C/n1ccc2cnccc21 | 0.000 |
| CCCn1ncnc1CC(=O)C/N=C\n1ccc2cnccc21 | 0.291 |